# Proton affinities (computed, gas phase, 298.15 K, ±2 kJ/mol)

## Nc1cccc(OCC2CC2)c1

ion formed	atom	proton affinity (kJ/mol)
[NH3+]c1cccc(OCC2CC2)c1	N	895.3
Nc1cccc([OH+]CC2CC2)c1	O	835.3

## COc1ccccc1CNP(C)C

ion formed	atom	proton affinity (kJ/mol)
COc1ccccc1CN[PH+](C)C	P	994.2
COc1ccccc1C[NH2+]P(C)C	N	969.5

## CCc1cccc(C=CCOC)c1

ion formed	atom	proton affinity (kJ/mol)
CCc1cccc(C=CC[OH+]C)c1	O	851.8

## CC(=O)C1CCCC([N+](=O)[O-])O1

ion formed	atom	proton affinity (kJ/mol)
CC(=[OH+])C1CCCC([N+](=O)[O-])O1	O	837.2
CC(=O)C1CCCC([N+](=O)[O-])[OH+]1	O	798.4